Calculated deprotonation enthalpies of CCCC(C)C(=O)O (isolated molecules, 298.15 K, ±0.02 eV)

| ion formed | atom | deprotonation enthalpy (eV) |
| --- | --- | --- |
| CCCC(C)C(=O)[O-] | O | 14.944 |
| CCC[C-](C)C(=O)O | C | 16.028 |